House of single atoms of Si, Si16, calculated

Start (Å):
Si -4.18 -0.02 -0.00
Si -2.28 -0.05 -0.00
Si -0.31 -0.02 -0.03
Si 1.74 -0.07 0.06
Si 3.74 0.05 -0.12
Si 4.22 1.53 0.00
Si 4.17 3.34 -0.04
Si 4.29 5.44 0.04
Si 3.03 6.86 -0.06
Si 1.61 8.21 -0.05
Si 0.26 9.53 -0.02
Si -1.11 8.63 -0.08
Si -2.57 7.24 -0.05
Si -4.01 5.78 0.02
Si -4.10 3.79 0.04
Si -4.11 1.94 0.01

Relaxed: Si16
Energy released: 34.7 eV, ±2%

Relaxed positions (Å):
Si (0.62, 1.28, 1.34); Si (-0.57, 2.92, 0.00); Si (0.29, 3.62, -2.07); Si (1.50, 1.81, -1.09); Si (2.29, -0.03, 0.08); Si (3.06, 2.17, 0.61); Si (1.29, 4.86, -0.31); Si (3.26, 4.50, 1.09); Si (1.36, 3.48, 1.95); Si (-0.49, 4.83, 1.78); Si (0.52, 6.87, 1.01); Si (-1.07, 6.40, -0.49); Si (-2.31, 6.31, -2.38); Si (-4.11, 4.92, -2.50); Si (-2.80, 4.72, -0.65); Si (-2.44, 3.52, 1.34)